Conformers, calculated (isolated molecules, atoms numbered as in the SMILES, hydrogens last, ±0.1 kcal/mol)

O=C(/C=C/F)CB(O)O

conformer: shape | ΔE (kcal/mol)
1: O1-C2-C3-C4 0°; O1-C2-C6-B7 -33°; C2-C6-B7-O8 -160°; C6-B7-O8-H14 -178°; C6-B7-O9-H15 -2°; hydrogen bond O9-H···O1 1.90 Å | 0.00
2: O1-C2-C3-C4 174°; O1-C2-C6-B7 41°; C2-C6-B7-O8 155°; C6-B7-O8-H14 -2°; C6-B7-O9-H15 2°; hydrogen bond O9-H···O1 1.92 Å | 3.55
3: O1-C2-C3-C4 8°; O1-C2-C6-B7 -104°; C2-C6-B7-O8 158°; C6-B7-O8-H14 -3°; C6-B7-O9-H15 2° | 6.74
4: O1-C2-C3-C4 5°; O1-C2-C6-B7 105°; C2-C6-B7-O8 -122°; C6-B7-O8-H14 -180°; C6-B7-O9-H15 -179° | 6.85
5: O1-C2-C3-C4 175°; O1-C2-C6-B7 -94°; C2-C6-B7-O8 106°; C6-B7-O8-H14 -179°; C6-B7-O9-H15 179° | 7.01

O=C(/C=C\F)CB(O)O

1: O1-C2-C3-C4 -177°; O1-C2-C6-B7 -4°; C2-C6-B7-O8 4°; C6-B7-O8-H14 -1°; C6-B7-O9-H15 180°; hydrogen bond O8-H···O1 1.87 Å | 0.00
2: O1-C2-C3-C4 -176°; O1-C2-C6-B7 -5°; C2-C6-B7-O8 4°; C6-B7-O8-H14 -1°; C6-B7-O9-H15 0°; hydrogen bond O8-H···O1 1.88 Å | 3.06
3: O1-C2-C3-C4 173°; O1-C2-C6-B7 -107°; C2-C6-B7-O8 11°; C6-B7-O8-H14 179°; C6-B7-O9-H15 2° | 3.67